Calculated enthalpies of isomers (gas phase, 298.15 K, from a machine-learned potential, ±1.2 kJ/mol)

C4H10FN3:

isomer	enthalpy above the lowest of these (kJ/mol)
NN1CCN(F)CC1	294
NCN1CCN[C@@H]1F	30
N[C@@H]1C[C@@H](F)NCN1	0

CH4ClOP:

isomer	enthalpy above the lowest of these (kJ/mol)
OC[P@@H]Cl	17
O[P@@H]CCl	0